**Bond lengths and angles (calculated, gas phase, atoms numbered as in the SMILES, hydrogens last)**

**O=C1[C@H](CO)CC[C@@H]1C1CC1**

{"bond": "O1=C2", "length_angstrom": 1.213}
{"bond": "C2-C3", "length_angstrom": 1.521}
{"bond": "C3-C4", "length_angstrom": 1.520}
{"bond": "C4-O5", "length_angstrom": 1.411}
{"bond": "C3-C6", "length_angstrom": 1.527}
{"bond": "C6-C7", "length_angstrom": 1.535}
{"bond": "C7-C8", "length_angstrom": 1.535}
{"bond": "C8-C9", "length_angstrom": 1.519}
{"bond": "C9-C10", "length_angstrom": 1.507}
{"bond": "C10-C11", "length_angstrom": 1.504}
{"bond": "C8-C2", "length_angstrom": 1.525}
{"bond": "C11-C9", "length_angstrom": 1.499}
{"bond": "C3-H12", "length_angstrom": 1.096}
{"bond": "C4-H13", "length_angstrom": 1.089}
{"bond": "C4-H14", "length_angstrom": 1.097}
{"bond": "O5-H15", "length_angstrom": 0.964}
{"bond": "C6-H16", "length_angstrom": 1.088}
{"bond": "C6-H17", "length_angstrom": 1.092}
{"bond": "C7-H18", "length_angstrom": 1.091}
{"bond": "C7-H19", "length_angstrom": 1.089}
{"bond": "C8-H20", "length_angstrom": 1.091}
{"bond": "C9-H21", "length_angstrom": 1.083}
{"bond": "C10-H22", "length_angstrom": 1.079}
{"bond": "C10-H23", "length_angstrom": 1.081}
{"bond": "C11-H24", "length_angstrom": 1.079}
{"bond": "C11-H25", "length_angstrom": 1.079}

{"angle": "O1-C2-C3", "value_degrees": 124.6}
{"angle": "O1-C2-C8", "value_degrees": 125.4}
{"angle": "C3-C2-C8", "value_degrees": 109.9}
{"angle": "C2-C3-C4", "value_degrees": 112.4}
{"angle": "C2-C3-C6", "value_degrees": 103.5}
{"angle": "C4-C3-C6", "value_degrees": 116.8}
{"angle": "C3-C4-O5", "value_degrees": 112.1}
{"angle": "C3-C6-C7", "value_degrees": 103.3}
{"angle": "C6-C7-C8", "value_degrees": 104.5}
{"angle": "C7-C8-C9", "value_degrees": 111.9}
{"angle": "C7-C8-C2", "value_degrees": 103.1}
{"angle": "C9-C8-C2", "value_degrees": 111.6}
{"angle": "C8-C9-C10", "value_degrees": 122.8}
{"angle": "C8-C9-C11", "value_degrees": 122.4}

**C#CC[C@H](Br)CO**

{"bond": "C1#C2", "length_angstrom": 1.205}
{"bond": "C2-C3", "length_angstrom": 1.462}
{"bond": "C3-C4", "length_angstrom": 1.525}
{"bond": "C4-Br5", "length_angstrom": 1.960}
{"bond": "C4-C6", "length_angstrom": 1.518}
{"bond": "C6-O7", "length_angstrom": 1.409}
{"bond": "C1-H8", "length_angstrom": 1.061}
{"bond": "C3-H9", "length_angstrom": 1.089}
{"bond": "C3-H10", "length_angstrom": 1.089}
{"bond": "C4-H11", "length_angstrom": 1.087}
{"bond": "C6-H12", "length_angstrom": 1.092}
{"bond": "C6-H13", "length_angstrom": 1.090}
{"bond": "O7-H14", "length_angstrom": 0.962}

{"angle": "C1-C2-C3", "value_degrees": 177.9}
{"angle": "C2-C3-C4", "value_degrees": 110.3}
{"angle": "C3-C4-Br5", "value_degrees": 108.5}
{"angle": "C3-C4-C6", "value_degrees": 113.6}
{"angle": "Br5-C4-C6", "value_degrees": 108.4}
{"angle": "C4-C6-O7", "value_degrees": 112.9}

**CC[C@H](N)n1cnnc1NC**

{"bond": "C1-C2", "length_angstrom": 1.520}
{"bond": "C2-C3", "length_angstrom": 1.523}
{"bond": "C3-N4", "length_angstrom": 1.456}
{"bond": "C3-N5", "length_angstrom": 1.451}
{"bond": "N5:C6", "length_angstrom": 1.372}
{"bond": "C6:N7", "length_angstrom": 1.298}
{"bond": "N7:N8", "length_angstrom": 1.392}
{"bond": "N8:C9", "length_angstrom": 1.310}
{"bond": "C9-N10", "length_angstrom": 1.373}
{"bond": "N10-C11", "length_angstrom": 1.455}
{"bond": "C9:N5", "length_angstrom": 1.370}
{"bond": "C1-H12", "length_angstrom": 1.088}
{"bond": "C1-H13", "length_angstrom": 1.089}
{"bond": "C1-H14", "length_angstrom": 1.091}
{"bond": "C2-H15", "length_angstrom": 1.090}
{"bond": "C2-H16", "length_angstrom": 1.093}
{"bond": "C3-H17", "length_angstrom": 1.096}
{"bond": "N4-H18", "length_angstrom": 1.011}
{"bond": "N4-H19", "length_angstrom": 1.012}
{"bond": "C6-H20", "length_angstrom": 1.076}
{"bond": "N10-H21", "length_angstrom": 1.010}
{"bond": "C11-H22", "length_angstrom": 1.086}
{"bond": "C11-H23", "length_angstrom": 1.086}
{"bond": "C11-H24", "length_angstrom": 1.092}

{"angle": "C1-C2-C3", "value_degrees": 112.3}
{"angle": "C2-C3-N4", "value_degrees": 110.0}
{"angle": "C2-C3-N5", "value_degrees": 111.7}
{"angle": "N4-C3-N5", "value_degrees": 108.1}
{"angle": "C3-N5-C6", "value_degrees": 127.5}
{"angle": "C3-N5-C9", "value_degrees": 128.4}
{"angle": "C6-N5-C9", "value_degrees": 103.6}
{"angle": "N5-C6-N7", "value_degrees": 111.3}
{"angle": "C6-N7-N8", "value_degrees": 107.1}
{"angle": "N7-N8-C9", "value_degrees": 106.9}
{"angle": "N8-C9-N10", "value_degrees": 126.4}
{"angle": "N8-C9-N5", "value_degrees": 111.0}
{"angle": "N10-C9-N5", "value_degrees": 122.6}
{"angle": "C9-N10-C11", "value_degrees": 115.6}

**CC(=O)O[C@H]1C(=O)NC(=O)[C@H]1F**

{"bond": "C1-C2", "length_angstrom": 1.494}
{"bond": "C2=O3", "length_angstrom": 1.202}
{"bond": "C2-O4", "length_angstrom": 1.358}
{"bond": "O4-C5", "length_angstrom": 1.406}
{"bond": "C5-C6", "length_angstrom": 1.526}
{"bond": "C6=O7", "length_angstrom": 1.198}
{"bond": "C6-N8", "length_angstrom": 1.387}
{"bond": "N8-C9", "length_angstrom": 1.384}
{"bond": "C9=O10", "length_angstrom": 1.200}
{"bond": "C9-C11", "length_angstrom": 1.533}
{"bond": "C11-F12", "length_angstrom": 1.376}
{"bond": "C11-C5", "length_angstrom": 1.532}
{"bond": "C1-H13", "length_angstrom": 1.083}
{"bond": "C1-H14", "length_angstrom": 1.088}
{"bond": "C1-H15", "length_angstrom": 1.088}
{"bond": "C5-H16", "length_angstrom": 1.092}
{"bond": "N8-H17", "length_angstrom": 1.008}
{"bond": "C11-H18", "length_angstrom": 1.085}

{"angle": "C1-C2-O3", "value_degrees": 126.9}
{"angle": "C1-C2-O4", "value_degrees": 110.7}
{"angle": "O3-C2-O4", "value_degrees": 122.3}
{"angle": "C2-O4-C5", "value_degrees": 114.0}
{"angle": "O4-C5-C6", "value_degrees": 108.9}
{"angle": "O4-C5-C11", "value_degrees": 114.6}
{"angle": "C6-C5-C11", "value_degrees": 104.9}
{"angle": "C5-C6-O7", "value_degrees": 127.8}
{"angle": "C5-C6-N8", "value_degrees": 106.2}
{"angle": "O7-C6-N8", "value_degrees": 126.0}
{"angle": "C6-N8-C9", "value_degrees": 115.0}
{"angle": "N8-C9-O10", "value_degrees": 126.1}
{"angle": "N8-C9-C11", "value_degrees": 106.8}
{"angle": "O10-C9-C11", "value_degrees": 127.0}